Deprotonation enthalpy by substituent, calculated (gas phase, 298.15 K, machine-learned potential, ±2 kJ/mol):

substituent	molecule	product	deprotonation enthalpy (kJ/mol)
carbamoyl	NC(=O)CCCCC(=O)O	NC(=O)CCC[CH-]C(=O)O	1468.2
acetamido	CC(=O)NCCCCC(=O)O	CC(=O)NCCC[CH-]C(=O)O	1476.3
methylsulfonyl	CS(=O)(=O)CCCCC(=O)O	CS(=O)(=O)CCC[CH-]C(=O)O	1476.8
hydroxymethyl	O=C(O)CCCCCO	O=C(O)[CH-]CCCCO	1490.2
cyano	N#CCCCCC(=O)O	N#CCCC[CH-]C(=O)O	1491.0
nitro	O=C(O)CCCC[N+](=O)[O-]	O=C(O)[CH-]CCC[N+](=O)[O-]	1491.5
hydroxy	O=C(O)CCCCO	O=C(O)[CH-]CCCO	1494.4
bromo	O=C(O)CCCCBr	O=C(O)[CH-]CCCBr	1508.6
formyl	O=CCCCCC(=O)O	O=CCCC[CH-]C(=O)O	1513.3
trifluoromethyl	O=C(O)CCCCC(F)(F)F	O=C(O)[CH-]CCCC(F)(F)F	1513.4
carboxy	O=C(O)CCCCC(=O)O	O=C(O)[CH-]CCCC(=O)O	1513.7
acetyl	CC(=O)CCCCC(=O)O	CC(=O)CCC[CH-]C(=O)O	1514.4
ethynyl	C#CCCCCC(=O)O	C#CCCC[CH-]C(=O)O	1521.4
benzyl	O=C(O)CCCCCc1ccccc1	O=C(O)[CH-]CCCCc1ccccc1	1523.6
chloro	O=C(O)CCCCCl	O=C(O)[CH-]CCCCl	1524.0
mercapto	O=C(O)CCCCS	O=C(O)[CH-]CCCS	1525.0
fluoro	O=C(O)CCCCF	O=C(O)[CH-]CCCF	1526.5
acetoxy	CC(=O)OCCCCC(=O)O	CC(=O)OCCC[CH-]C(=O)O	1527.1
methylthio	CSCCCCC(=O)O	CSCCC[CH-]C(=O)O	1528.0
aminomethyl	NCCCCCC(=O)O	NCCCC[CH-]C(=O)O	1528.7
methoxy	COCCCCC(=O)O	COCCC[CH-]C(=O)O	1530.8
methoxycarbonyl	COC(=O)CCCCC(=O)O	COC(=O)CCC[CH-]C(=O)O	1531.8
phenyl	O=C(O)CCCCc1ccccc1	O=C(O)[CH-]CCCc1ccccc1	1533.5
vinyl	C=CCCCCC(=O)O	C=CCCC[CH-]C(=O)O	1533.8
amino	NCCCCC(=O)O	NCCC[CH-]C(=O)O	1535.5
methyl	CCCCCC(=O)O	CCCC[CH-]C(=O)O	1536.9
dimethylamino	CN(C)CCCCC(=O)O	CN(C)CCC[CH-]C(=O)O	1538.2
isopropyl	CC(C)CCCCC(=O)O	CC(C)CCC[CH-]C(=O)O	1538.2
tert-butyl	CC(C)(C)CCCCC(=O)O	CC(C)(C)CCC[CH-]C(=O)O	1539.6
ethyl	CCCCCCC(=O)O	CCCCC[CH-]C(=O)O	1540.7
cyclopropyl	O=C(O)CCCCC1CC1	O=C(O)[CH-]CCCC1CC1	1542.0
H	CCCCC(=O)O	CCC[CH-]C(=O)O	1542.1